# Conformers, calculated (isolated molecules, atoms numbered as in the SMILES, hydrogens last, from a machine-learned potential, ±0.4 kJ/mol)

## CP(C)CCN[C@H]1N[C@@H](N(OC(N)=O)C(F)(F)F)C[C@H](C(=O)O)O1

| conformer | shape | ΔE (kJ/mol) |
| --- | --- | --- |
| 1 | C1-P2-C4-C5 -171°; P2-C4-C5-N6 -173°; C4-C5-N6-C7 55°; C5-N6-C7-N8 52°; N8-C9-N10-O11 -65°; N6 on C7 equatorial; N10 on C9 equatorial; C21 on C20 axial | 0.00 |
| 2 | C1-P2-C4-C5 170°; P2-C4-C5-N6 65°; C4-C5-N6-C7 -170°; C5-N6-C7-N8 -52°; N8-C9-N10-O11 69°; N6 on C7 equatorial; N10 on C9 equatorial; C21 on C20 axial | 8.20 |
| 3 | C1-P2-C4-C5 -29°; P2-C4-C5-N6 -68°; C4-C5-N6-C7 -170°; C5-N6-C7-N8 178°; N8-C9-N10-O11 -76°; N6 on C7 equatorial; N10 on C9 equatorial; C21 on C20 axial | 11.15 |
| 4 | C1-P2-C4-C5 -163°; P2-C4-C5-N6 -46°; C4-C5-N6-C7 -75°; C5-N6-C7-N8 82°; N8-C9-N10-O11 -59° | 12.08 |
| 5 | C1-P2-C4-C5 78°; P2-C4-C5-N6 -179°; C4-C5-N6-C7 64°; C5-N6-C7-N8 149°; N8-C9-N10-O11 -90°; N6 on C7 equatorial; N10 on C9 equatorial; C21 on C20 axial; hydrogen bond N13-H···N8 2.08 Å | 15.20 |

## CP(C)CCN[C@H]1N[C@@H](N(OC(N)=O)C(F)(F)F)C[C@@H](C(=O)O)O1

| conformer | shape | ΔE (kJ/mol) |
| --- | --- | --- |
| 1 | C1-P2-C4-C5 -74°; P2-C4-C5-N6 -54°; C4-C5-N6-C7 -53°; C5-N6-C7-N8 -178°; N8-C9-N10-O11 70°; N6 on C7 equatorial; N10 on C9 equatorial; C21 on C20 equatorial | 0.00 |
| 2 | C1-P2-C4-C5 178°; P2-C4-C5-N6 175°; C4-C5-N6-C7 71°; C5-N6-C7-N8 165°; N8-C9-N10-O11 -45°; hydrogen bond N13-H···O22 2.18 Å | 0.04 |
| 3 | C1-P2-C4-C5 174°; P2-C4-C5-N6 -59°; C4-C5-N6-C7 -82°; C5-N6-C7-N8 -65°; N8-C9-N10-O11 -154°; N6 on C7 equatorial; N10 on C9 equatorial; C21 on C20 equatorial | 2.81 |
| 4 | C1-P2-C4-C5 80°; P2-C4-C5-N6 -176°; C4-C5-N6-C7 -176°; C5-N6-C7-N8 85°; N8-C9-N10-O11 -45°; hydrogen bond N13-H···O22 2.12 Å; hydrogen bond O23-H···O24 1.96 Å | 4.73 |
| 5 | C1-P2-C4-C5 -52°; P2-C4-C5-N6 -177°; C4-C5-N6-C7 -168°; C5-N6-C7-N8 -58°; N8-C9-N10-O11 57°; N6 on C7 equatorial; N10 on C9 equatorial; C21 on C20 equatorial | 5.64 |

## CC(C)(C)C[C@](N)(O)[Si](C)(C)C

| conformer | shape | ΔE (kJ/mol) |
| --- | --- | --- |
| 1 | C1-C2-C5-C6 165°; C2-C5-C6-N7 47°; C5-C6-N7-H24 50°; C5-C6-O8-H26 76°; C5-C6-Si9-C10 -61° | 0.00 |
| 2 | C1-C2-C5-C6 -48°; C2-C5-C6-N7 -47°; C5-C6-N7-H24 -176°; C5-C6-O8-H26 -177°; C5-C6-Si9-C10 154° | 6.08 |
| 3 | C1-C2-C5-C6 79°; C2-C5-C6-N7 177°; C5-C6-N7-H24 167°; C5-C6-O8-H26 74°; C5-C6-Si9-C10 -47° | 6.97 |
| 4 | C1-C2-C5-C6 163°; C2-C5-C6-N7 -75°; C5-C6-N7-H24 179°; C5-C6-O8-H26 69°; C5-C6-Si9-C10 -79° | 8.85 |
| 5 | C1-C2-C5-C6 170°; C2-C5-C6-N7 50°; C5-C6-N7-H24 53°; C5-C6-O8-H26 -60°; C5-C6-Si9-C10 -56° | 16.06 |

## COC[C@H]1CC(=O)NC1=O

| conformer | shape | ΔE (kJ/mol) |
| --- | --- | --- |
| 1 | C1-O2-C3-C4 -175°; O2-C3-C4-C5 -54° | 0.00 |
| 2 | C1-O2-C3-C4 179°; O2-C3-C4-C5 65° | 3.71 |
| 3 | C1-O2-C3-C4 179°; O2-C3-C4-C5 65° | 3.72 |
| 4 | C1-O2-C3-C4 75°; O2-C3-C4-C5 60° | 8.39 |
| 5 | C1-O2-C3-C4 172°; O2-C3-C4-C5 159° | 16.73 |

## CC(=O)Nc1cccnc1CN

| conformer | shape | ΔE (kJ/mol) |
| --- | --- | --- |
| 1 | C1-C2-N4-C5 175°; C2-N4-C5-C6 -17°; N9-C10-C11-N12 -126°; C10-C11-N12-H22 64°; hydrogen bond N4-H···N12 2.01 Å | 0.00 |
| 2 | C1-C2-N4-C5 -1°; C2-N4-C5-C6 -44°; N9-C10-C11-N12 -120°; C10-C11-N12-H22 -175°; hydrogen bond N4-H···N12 2.12 Å | 15.67 |
| 3 | C1-C2-N4-C5 178°; C2-N4-C5-C6 3°; N9-C10-C11-N12 0°; C10-C11-N12-H22 -56° | 18.05 |
| 4 | C1-C2-N4-C5 177°; C2-N4-C5-C6 13°; N9-C10-C11-N12 -100°; C10-C11-N12-H22 -52° | 21.32 |

## C=Cc1cccc(C(=O)OCBr)c1

| conformer | shape | ΔE (kJ/mol) |
| --- | --- | --- |
| 1 | C1-C2-C3-C4 -179°; C6-C7-C8-O9 -2°; C7-C8-O10-C11 177°; C8-O10-C11-Br12 -86° | 0.00 |
| 2 | C1-C2-C3-C4 174°; C6-C7-C8-O9 -2°; C7-C8-O10-C11 180°; C8-O10-C11-Br12 180° | 7.26 |
| 3 | C1-C2-C3-C4 -3°; C6-C7-C8-O9 179°; C7-C8-O10-C11 180°; C8-O10-C11-Br12 -180° | 7.38 |
| 4 | C1-C2-C3-C4 -170°; C6-C7-C8-O9 -178°; C7-C8-O10-C11 180°; C8-O10-C11-Br12 -174° | 7.43 |
| 5 | C1-C2-C3-C4 10°; C6-C7-C8-O9 -1°; C7-C8-O10-C11 -180°; C8-O10-C11-Br12 -180° | 7.55 |